**Computed vibrations of O=C(O)C/C=N/CC(F)(F)F, C5H6F3NO2 (gas phase, harmonic)**

Frequencies (harmonic, cm-1): 25, 37, 71, 75, 77, 231, 280, 309, 319, 382, 464, 516, 534, 543, 602, 631, 659, 691, 840, 873, 909, 985, 1011, 1088, 1121, 1166, 1185, 1195, 1231, 1300, 1303, 1321, 1383, 1415, 1445, 1451, 1486, 1738, 1817, 3025, 3051, 3055, 3116, 3127, 3770
Zero-point energy: 74.1 kcal/mol
Entropy at 298.15 K (vibrations below 60 cm^-1 counted as 60): 441.6 J/(mol K)
Rotational constants (GHz): 3.440, 0.369, 0.358